Conformers (calculated, gas phase, atoms numbered as in the SMILES, hydrogens last, ±0.004 eV)

**CN(C)[C@H]1CC[C@H]2CC[C@@H](CSc3cnncn3)S[C@H]21**

| conformer | shape | relative energy (eV) |
| --- | --- | --- |
| 1 | C1-N2-C4-C5 -179°; C9-C10-C11-S12 -65°; C10-C11-S12-C13 -78°; C11-S12-C13-C14 178°; C6 on C7 axial; C11 on C10 equatorial; C4 on C20 equatorial | 0.000 |
| 2 | C1-N2-C4-C5 -179°; C9-C10-C11-S12 -172°; C10-C11-S12-C13 78°; C11-S12-C13-C14 -179°; C6 on C7 axial; C11 on C10 equatorial; C4 on C20 equatorial | 0.015 |
| 3 | C1-N2-C4-C5 -180°; C9-C10-C11-S12 59°; C10-C11-S12-C13 97°; C11-S12-C13-C14 -170°; C6 on C7 axial; C11 on C10 equatorial; C4 on C20 equatorial | 0.062 |
| 4 | C1-N2-C4-C5 -180°; C9-C10-C11-S12 -69°; C10-C11-S12-C13 -178°; C11-S12-C13-C14 -2°; C6 on C7 axial; C11 on C10 equatorial; C4 on C20 equatorial | 0.150 |
| 5 | C1-N2-C4-C5 180°; C9-C10-C11-S12 -69°; C10-C11-S12-C13 100°; C11-S12-C13-C14 -178° | 0.176 |

**CN(C)[C@H]1CC[C@H]2CC[C@@H](CSc3cnncn3)S[C@@H]21**

| conformer | shape | relative energy (eV) |
| --- | --- | --- |
| 1 | C1-N2-C4-C5 -171°; C9-C10-C11-S12 -59°; C10-C11-S12-C13 -79°; C11-S12-C13-C14 180°; C6 on C7 equatorial; C11 on C10 axial; C4 on C20 equatorial | 0.000 |
| 2 | C1-N2-C4-C5 -75°; C9-C10-C11-S12 -66°; C10-C11-S12-C13 107°; C11-S12-C13-C14 -176°; C6 on C7 equatorial; C11 on C10 axial; C4 on C20 equatorial | 0.023 |
| 3 | C1-N2-C4-C5 159°; C9-C10-C11-S12 -68°; C10-C11-S12-C13 104°; C11-S12-C13-C14 -175°; C6 on C7 equatorial; C11 on C10 axial; C4 on C20 equatorial | 0.024 |
| 4 | C1-N2-C4-C5 -64°; C9-C10-C11-S12 -58°; C10-C11-S12-C13 -77°; C11-S12-C13-C14 179°; C6 on C7 equatorial; C11 on C10 axial; C4 on C20 equatorial | 0.034 |
| 5 | C1-N2-C4-C5 -171°; C9-C10-C11-S12 -60°; C10-C11-S12-C13 178°; C11-S12-C13-C14 179°; C6 on C7 equatorial; C11 on C10 axial; C4 on C20 equatorial | 0.053 |